**Calculated enthalpies of homolysis (gas phase, 298.15 K, ±0.03 eV)**

COC(=O)c1cc2ccccc2[nH]1

| bond | radicals formed | enthalpy of homolysis (eV) |
| --- | --- | --- |
| C-O | [CH3] (methyl radical) + [O]C(=O)c1cc2ccccc2[nH]1 | 3.890 |
| N-H | COC(=O)C1=Cc2ccccc2[N]1 + [H] (hydrogen atom) | 4.187 |
| C-H | [CH2]OC(=O)c1cc2ccccc2[nH]1 + [H] (hydrogen atom) | 4.302 |
| C-O | C[O] (methoxy radical) + O=[C]c1cc2ccccc2[nH]1 | 4.386 |
| C-H | COC(=O)c1cc2cc[c]cc2[nH]1 + [H] (hydrogen atom) | 4.897 |
| C-H | COC(=O)c1cc2c[c]ccc2[nH]1 + [H] (hydrogen atom) | 4.907 |
| C-H | COC(=O)c1cc2[c]cccc2[nH]1 + [H] (hydrogen atom) | 4.912 |
| C-H | COC(=O)c1cc2ccc[c]c2[nH]1 + [H] (hydrogen atom) | 4.936 |
| C-C | CO[C]=O + [c]1cc2ccccc2[nH]1 | 5.060 |
| C-H | COC(=O)c1[c]c2ccccc2[nH]1 + [H] (hydrogen atom) | 5.229 |

COC(=O)c1cccc2cc(C#N)[nH]c12

| bond | radicals formed | enthalpy of homolysis (eV) |
| --- | --- | --- |
| C-O | [CH3] (methyl radical) + N#Cc1cc2cccc(C([O])=O)c2[nH]1 | 3.925 |
| C-H | [CH2]OC(=O)c1cccc2cc(C#N)[nH]c12 + [H] (hydrogen atom) | 4.315 |
| C-O | C[O] (methoxy radical) + N#Cc1cc2cccc([C]=O)c2[nH]1 | 4.429 |
| N-H | COC(=O)c1cccc2c1[N]C(C#N)=C2 + [H] (hydrogen atom) | 4.440 |
| C-C | CO[C]=O + N#Cc1cc2ccc[c]c2[nH]1 | 4.915 |
| C-H | COC(=O)c1cc[c]c2cc(C#N)[nH]c12 + [H] (hydrogen atom) | 4.923 |
| C-H | COC(=O)c1c[c]cc2cc(C#N)[nH]c12 + [H] (hydrogen atom) | 4.928 |
| C-H | COC(=O)c1[c]ccc2cc(C#N)[nH]c12 + [H] (hydrogen atom) | 4.953 |
| C-H | COC(=O)c1cccc2[c]c(C#N)[nH]c12 + [H] (hydrogen atom) | 5.254 |
| C-C | COC(=O)c1cccc2c[c][nH]c12 + [C]#N | 6.037 |

COC(=O)c1cccc2cc(C(C)=O)[nH]c12

| bond | radicals formed | enthalpy of homolysis (eV) |
| --- | --- | --- |
| C-C | COC(=O)c1cccc2cc([C]=O)[nH]c12 + [CH3] (methyl radical) | 3.789 |
| C-O | [CH3] (methyl radical) + CC(=O)c1cc2cccc(C([O])=O)c2[nH]1 | 3.878 |
| C-H | [CH2]C(=O)c1cc2cccc(C(=O)OC)c2[nH]1 + [H] (hydrogen atom) | 4.171 |
| C-H | [CH2]OC(=O)c1cccc2cc(C(C)=O)[nH]c12 + [H] (hydrogen atom) | 4.305 |
| C-O | C[O] (methoxy radical) + CC(=O)c1cc2cccc([C]=O)c2[nH]1 | 4.392 |
| N-H | COC(=O)c1cccc2c1[N]C(C(C)=O)=C2 + [H] (hydrogen atom) | 4.432 |
| C-C | COC(=O)c1cccc2c[c][nH]c12 + C[C]=O (acetyl radical) | 4.665 |
| C-C | CO[C]=O + CC(=O)c1cc2ccc[c]c2[nH]1 | 4.867 |
| C-H | COC(=O)c1cc[c]c2cc(C(C)=O)[nH]c12 + [H] (hydrogen atom) | 4.907 |
| C-H | COC(=O)c1c[c]cc2cc(C(C)=O)[nH]c12 + [H] (hydrogen atom) | 4.921 |
| C-H | COC(=O)c1[c]ccc2cc(C(C)=O)[nH]c12 + [H] (hydrogen atom) | 4.944 |
| C-H | COC(=O)c1cccc2[c]c(C(C)=O)[nH]c12 + [H] (hydrogen atom) | 5.197 |

COC(=O)c1cccc2cc(C(C)C)[nH]c12

| bond | radicals formed | enthalpy of homolysis (eV) |
| --- | --- | --- |
| C-C | C[CH]c1cc2cccc(C(=O)OC)c2[nH]1 + [CH3] (methyl radical) | 3.219 |
| C-H | COC(=O)c1cccc2cc([C](C)C)[nH]c12 + [H] (hydrogen atom) | 3.612 |
| C-O | [CH3] (methyl radical) + CC(C)c1cc2cccc(C([O])=O)c2[nH]1 | 3.857 |
| C-H | [CH2]OC(=O)c1cccc2cc(C(C)C)[nH]c12 + [H] (hydrogen atom) | 4.302 |
| N-H | COC(=O)c1cccc2c1[N]C(C(C)C)=C2 + [H] (hydrogen atom) | 4.333 |
| C-O | C[O] (methoxy radical) + CC(C)c1cc2cccc([C]=O)c2[nH]1 | 4.380 |
| C-H | [CH2]C(C)c1cc2cccc(C(=O)OC)c2[nH]1 + [H] (hydrogen atom) | 4.421 |
| C-C | COC(=O)c1cccc2c[c][nH]c12 + C[CH]C (isopropyl radical) | 4.745 |
| C-H | COC(=O)c1cc[c]c2cc(C(C)C)[nH]c12 + [H] (hydrogen atom) | 4.892 |
| C-H | COC(=O)c1c[c]cc2cc(C(C)C)[nH]c12 + [H] (hydrogen atom) | 4.910 |
| C-C | CO[C]=O + CC(C)c1cc2ccc[c]c2[nH]1 | 4.927 |
| C-H | COC(=O)c1[c]ccc2cc(C(C)C)[nH]c12 + [H] (hydrogen atom) | 4.943 |
| C-H | COC(=O)c1cccc2[c]c(C(C)C)[nH]c12 + [H] (hydrogen atom) | 5.193 |